**Geometry, calculated (gas phase, Å, at the energy minimum)**

C=C[C@H](CC#N)S/C=C/c1ccc(C#N)cc1, C14H12N2S:

Rotational constants (GHz): 1.365, 0.139, 0.130

29
C14H12N2S
N -2.150 -4.716 4.892
H 1.103 3.027 0.954
C -1.217 -1.381 1.528
C 1.923 3.027 -2.864
H 0.445 -1.960 -1.434
H 2.451 3.907 -2.499
H 0.414 -3.887 -0.060
C -0.455 -2.019 0.540
C 1.289 2.299 -1.671
H -0.550 3.500 -1.593
H -0.460 4.003 0.800
N 0.146 3.819 -4.618
C -0.163 -3.378 0.700
C -0.592 -4.079 1.816
H -0.266 0.685 -0.039
H 2.090 2.037 -0.981
C -1.648 -2.070 2.647
C 0.302 3.399 0.329
C 0.052 -1.328 -0.646
H -1.490 -0.341 1.413
C 0.077 0.003 -0.809
H -0.358 -5.127 1.931
S 0.568 0.744 -2.307
C 0.262 3.130 -0.976
H -2.237 -1.572 3.403
C -1.785 -4.139 3.955
H 2.646 2.377 -3.357
C -1.334 -3.424 2.798
C 0.935 3.464 -3.852

C=C[C@H](CC(=O)O)S/C=C/C(C)=O, C9H12O3S:

Rotational constants (GHz): 0.964, 0.363, 0.324

25
C9H12O3S
C -1.315 -1.215 -1.328
O 3.719 -0.790 1.148
H 1.402 1.211 0.147
H 1.648 -0.687 2.523
H -2.220 -1.484 -3.952
O 3.701 0.701 -0.523
H -1.153 -2.244 -1.623
H 0.013 2.455 1.715
H -1.351 2.149 2.914
H 4.529 0.241 -0.710
C -2.958 -1.087 -3.254
H -3.532 -1.933 -2.876
H -3.616 -0.391 -3.765
H -0.903 0.362 -0.024
C -2.263 -0.391 -2.113
H -0.677 -0.158 3.171
O -2.471 0.780 -1.856
C 1.912 0.797 1.016
C 3.186 0.125 0.578
C -0.500 1.766 2.371
H 2.206 1.639 1.649
S 0.421 -1.522 0.747
C -0.118 0.498 2.515
C 1.026 -0.151 1.804
C -0.687 -0.672 -0.275

C=C[C@H](CC(=O)O)S/C=C\C(C)=O, C9H12O3S:

Rotational constants (GHz): 1.722, 0.277, 0.251

25
C9H12O3S
C -2.865 -1.041 -0.201
C 1.608 -1.977 1.454
H 5.201 1.228 -0.342
O 4.327 1.590 -0.149
S -0.613 0.611 -0.245
C 1.071 -0.071 -0.054
C 1.250 -0.706 1.286
H 1.731 -2.399 2.441
O -5.084 -0.440 -0.538
H -2.897 1.506 -1.527
H -3.084 1.797 0.196
H 1.984 1.798 0.577
H 1.064 -0.066 2.142
H 1.751 1.663 -1.157
C -3.929 -0.057 -0.480
O 3.760 -0.457 -0.861
H -3.238 -2.048 -0.067
H 1.804 -2.618 0.605
C -1.537 -0.857 -0.093
H -4.496 1.946 -0.878
C 2.022 1.102 -0.260
H 1.234 -0.803 -0.844
C -3.582 1.393 -0.686
H -0.922 -1.721 0.132
C 3.438 0.627 -0.455

C=C[C@H](CC(=O)O)S/C=C/Cl, C7H9ClO2S:

Rotational constants (GHz): 0.965, 0.483, 0.401

20
C7H9ClO2S
H -2.171 -1.208 -1.545
O 0.559 -1.849 2.443
H 3.129 0.271 -1.152
C -0.703 -0.948 0.050
C 0.556 -0.674 2.189
H -3.126 1.012 -1.523
H -0.966 -1.917 0.477
H 0.266 0.679 -2.235
O 1.340 0.214 2.830
C -2.334 0.753 -0.837
C 1.074 0.190 -1.705
H -1.234 0.311 1.712
C 2.299 0.714 -1.680
H 1.841 -0.291 3.484
H -1.997 1.525 -0.159
C -1.811 -0.473 -0.835
Cl 2.689 2.161 -2.533
S 0.766 -1.366 -0.965
C -0.333 -0.002 1.177
H 0.155 0.898 0.807

C=C[C@H](CC(=O)O)S/C=C\N, C7H11NO2S:

Rotational constants (GHz): 1.159, 0.733, 0.565

22
C7H11NO2S
H 0.712 1.768 -2.089
H -1.507 0.202 4.038
H -3.042 -1.127 -1.427
C 0.618 0.325 0.219
H 1.391 0.202 2.248
H 2.761 0.742 -0.049
H 2.547 1.998 -2.134
C 0.587 0.690 1.695
H -1.392 -1.731 -2.941
H 0.870 -2.163 -2.232
H 0.734 1.766 1.817
C -0.725 0.356 2.353
C -1.113 -1.536 -1.913
C 0.152 -1.785 -1.523
C 1.786 0.920 -0.490
S 0.677 -1.507 0.124
O -0.625 0.393 3.694
N -2.093 -0.967 -1.147
H -1.942 -0.915 -0.148
O -1.764 0.119 1.790
C 1.678 1.601 -1.631
H -0.309 0.648 -0.252

C=C[C@H](CC(=O)O)S/C=C/O, C7H10O3S:

Rotational constants (GHz): 1.027, 0.710, 0.500

21
C7H10O3S
C 0.542 0.301 0.821
C -0.704 0.622 1.578
H -2.354 -1.963 -2.590
H 0.198 1.200 3.392
C 1.854 0.843 -1.265
H -2.089 -2.448 0.174
C -0.561 -1.526 -0.971
C -1.763 -2.083 -0.789
H 1.412 0.414 1.468
O -2.698 -2.275 -1.748
H -1.648 1.274 3.343
O 3.024 0.960 -0.606
H 0.817 2.243 -0.047
S 0.594 -1.469 0.348
H 3.711 0.667 -1.217
O 1.785 0.483 -2.411
H -1.635 0.482 1.037
C 0.687 1.218 -0.397
C -0.719 1.057 2.836
H -0.210 1.173 -1.011
H -0.243 -1.172 -1.946